## Bond dissociation enthalpies, calculated (isolated molecules, 298.15 K, some bonds left out, ±0.03 eV)

### CC(=O)NCc1cccc(C(C)=O)c1

| bond | radicals formed | bond dissociation enthalpy (eV) |
| --- | --- | --- |
| C-H | CC(=O)NCc1c[c]cc(C(C)=O)c1 + hydrogen atom ([H]) | 4.882 |
| C-H | CC(=O)NCc1[c]ccc(C(C)=O)c1 + hydrogen atom ([H]) | 4.877 |
| C-H | CC(=O)NCc1[c]c(C(C)=O)ccc1 + hydrogen atom ([H]) | 4.866 |
| C-H | CC(=O)NCc1cc[c]c(C(C)=O)c1 + hydrogen atom ([H]) | 4.862 |
| N-H | CC(=O)[N]Cc1cccc(C(C)=O)c1 + hydrogen atom ([H]) | 4.684 |
| C-H | [CH2]C(=O)NCc1cccc(C(C)=O)c1 + hydrogen atom ([H]) | 4.271 |
| C-C | CC(=O)NCc1c[c]ccc1 + acetyl radical (C[C]=O) | 4.262 |
| C-C | [CH2]NC(C)=O + CC(=O)c1c[c]ccc1 | 4.204 |
| C-N | acetyl radical (C[C]=O) + CC(=O)c1cccc(C[NH])c1 | 4.200 |
| C-H | [CH2]C(=O)c1cccc(CNC(C)=O)c1 + hydrogen atom ([H]) | 4.181 |
| C-C | methyl radical ([CH3]) + CC(=O)c1cccc(CN[C]=O)c1 | 3.857 |
| C-C | CC(=O)NCc1cccc([C]=O)c1 + methyl radical ([CH3]) | 3.696 |
| C-N | CC([NH])=O + [CH2]c1cccc(C(C)=O)c1 | 3.642 |
| C-H | CC(=O)N[CH]c1cccc(C(C)=O)c1 + hydrogen atom ([H]) | 3.573 |

### CC(=O)Nc1cccc(CN)c1

| bond | radicals formed | bond dissociation enthalpy (eV) |
| --- | --- | --- |
| C-H | CC(=O)Nc1[c]ccc(CN)c1 + hydrogen atom ([H]) | 4.918 |
| C-H | CC(=O)Nc1cc[c]c(CN)c1 + hydrogen atom ([H]) | 4.911 |
| C-H | CC(=O)Nc1[c]c(CN)ccc1 + hydrogen atom ([H]) | 4.889 |
| C-H | CC(=O)Nc1c[c]cc(CN)c1 + hydrogen atom ([H]) | 4.878 |
| C-N | CC([NH])=O + NCc1c[c]ccc1 | 4.769 |
| N-H | CC(=O)Nc1cccc(C[NH])c1 + hydrogen atom ([H]) | 4.364 |
| C-H | [CH2]C(=O)Nc1cccc(CN)c1 + hydrogen atom ([H]) | 4.244 |
| N-H | CC(=O)[N]c1cccc(CN)c1 + hydrogen atom ([H]) | 4.162 |
| C-C | CC(=O)Nc1c[c]ccc1 + [CH2]N | 4.144 |
| C-C | methyl radical ([CH3]) + NCc1cccc(N[C]=O)c1 | 3.800 |
| C-N | acetyl radical (C[C]=O) + [NH]c1cccc(CN)c1 | 3.597 |
| C-H | CC(=O)Nc1cccc([CH]N)c1 + hydrogen atom ([H]) | 3.513 |
| C-N | [CH2]c1cccc(NC(C)=O)c1 + amino radical ([NH2]) | 3.193 |

### CC(=O)Nc1cccc(COC(F)(F)F)c1

| bond | radicals formed | bond dissociation enthalpy (eV) |
| --- | --- | --- |
| C-F | CC(=O)Nc1cccc(CO[C](F)F)c1 + fluorine atom ([F]) | 5.549 |
| C-H | CC(=O)Nc1[c]c(COC(F)(F)F)ccc1 + hydrogen atom ([H]) | 4.933 |
| C-H | CC(=O)Nc1cc[c]c(COC(F)(F)F)c1 + hydrogen atom ([H]) | 4.928 |
| C-H | CC(=O)Nc1[c]ccc(COC(F)(F)F)c1 + hydrogen atom ([H]) | 4.914 |
| C-H | CC(=O)Nc1c[c]cc(COC(F)(F)F)c1 + hydrogen atom ([H]) | 4.896 |
| C-N | CC([NH])=O + FC(F)(F)OCc1c[c]ccc1 | 4.773 |
| C-O | CC(=O)Nc1cccc(C[O])c1 + F[C](F)F | 4.505 |
| C-C | CC(=O)Nc1c[c]ccc1 + [CH2]OC(F)(F)F | 4.453 |
| C-H | [CH2]C(=O)Nc1cccc(COC(F)(F)F)c1 + hydrogen atom ([H]) | 4.247 |
| N-H | CC(=O)[N]c1cccc(COC(F)(F)F)c1 + hydrogen atom ([H]) | 4.195 |
| C-C | methyl radical ([CH3]) + O=[C]Nc1cccc(COC(F)(F)F)c1 | 3.822 |
| C-H | CC(=O)Nc1cccc([CH]OC(F)(F)F)c1 + hydrogen atom ([H]) | 3.769 |
| C-O | [CH2]c1cccc(NC(C)=O)c1 + [O]C(F)(F)F | 3.715 |
| C-N | acetyl radical (C[C]=O) + [NH]c1cccc(COC(F)(F)F)c1 | 3.613 |

### CC(=O)Nc1cccc(Cc2ccc(N)cc2)c1

| bond | radicals formed | bond dissociation enthalpy (eV) |
| --- | --- | --- |
| C-H | CC(=O)Nc1[c]ccc(Cc2ccc(N)cc2)c1 + hydrogen atom ([H]) | 4.927 |
| C-H | CC(=O)Nc1[c]c(Cc2ccc(N)cc2)ccc1 + hydrogen atom ([H]) | 4.917 |
| C-H | CC(=O)Nc1cc[c]c(Cc2ccc(N)cc2)c1 + hydrogen atom ([H]) | 4.906 |
| C-H | CC(=O)Nc1cccc(Cc2c[c]c(N)cc2)c1 + hydrogen atom ([H]) | 4.901 |
| C-H | CC(=O)Nc1cccc(Cc2[c]cc(N)cc2)c1 + hydrogen atom ([H]) | 4.885 |
| C-H | CC(=O)Nc1c[c]cc(Cc2ccc(N)cc2)c1 + hydrogen atom ([H]) | 4.871 |
| C-N | CC([NH])=O + Nc1ccc(Cc2c[c]ccc2)cc1 | 4.769 |
| C-N | CC(=O)Nc1cccc(Cc2cc[c]cc2)c1 + amino radical ([NH2]) | 4.518 |
| C-H | [CH2]C(=O)Nc1cccc(Cc2ccc(N)cc2)c1 + hydrogen atom ([H]) | 4.245 |
| N-H | CC(=O)[N]c1cccc(Cc2ccc(N)cc2)c1 + hydrogen atom ([H]) | 4.158 |
| C-C | [CH2]c1cccc(NC(C)=O)c1 + Nc1cc[c]cc1 | 3.986 |
| N-H | CC(=O)Nc1cccc(Cc2ccc([NH])cc2)c1 + hydrogen atom ([H]) | 3.915 |
| C-C | CC(=O)Nc1c[c]ccc1 + [CH2]c1ccc(N)cc1 | 3.911 |
| C-C | methyl radical ([CH3]) + Nc1ccc(Cc2cccc(N[C]=O)c2)cc1 | 3.799 |
| C-N | acetyl radical (C[C]=O) + [NH]c1cccc(Cc2ccc(N)cc2)c1 | 3.599 |
| C-H | CC(=O)Nc1cccc([CH]c2ccc(N)cc2)c1 + hydrogen atom ([H]) | 3.581 |

### CC(=O)OCc1cccc(C(=O)OO)c1

| bond | radicals formed | bond dissociation enthalpy (eV) |
| --- | --- | --- |
| C-H | CC(=O)OCc1cc[c]c(C(=O)OO)c1 + hydrogen atom ([H]) | 4.947 |
| C-H | CC(=O)OCc1[c]c(C(=O)OO)ccc1 + hydrogen atom ([H]) | 4.947 |
| C-H | CC(=O)OCc1[c]ccc(C(=O)OO)c1 + hydrogen atom ([H]) | 4.922 |
| C-H | CC(=O)OCc1c[c]cc(C(=O)OO)c1 + hydrogen atom ([H]) | 4.917 |
| C-C | [CH2]OC(C)=O + O=C(OO)c1c[c]ccc1 | 4.441 |
| C-O | acetyl radical (C[C]=O) + [O]Cc1cccc(C(=O)OO)c1 | 4.335 |
| C-H | [CH2]C(=O)OCc1cccc(C(=O)OO)c1 + hydrogen atom ([H]) | 4.275 |
| O-H | CC(=O)OCc1cccc(C(=O)O[O])c1 + hydrogen atom ([H]) | 4.221 |
| C-C | methyl radical ([CH3]) + O=[C]OCc1cccc(C(=O)OO)c1 | 4.110 |
| C-H | CC(=O)O[CH]c1cccc(C(=O)OO)c1 + hydrogen atom ([H]) | 3.746 |
| C-O | CC(=O)OCc1cccc([C]=O)c1 + [O]O | 3.572 |
| C-O | CC([O])=O + [CH2]c1cccc(C(=O)OO)c1 | 3.309 |
| O-O | CC(=O)OCc1cccc(C([O])=O)c1 + hydroxyl radical ([OH]) | 1.969 |

### CC(=O)OCc1cccc(ON=O)c1

| bond | radicals formed | bond dissociation enthalpy (eV) |
| --- | --- | --- |
| C-H | CC(=O)OCc1[c]c(ON=O)ccc1 + hydrogen atom ([H]) | 4.951 |
| C-H | CC(=O)OCc1cc[c]c(ON=O)c1 + hydrogen atom ([H]) | 4.949 |
| C-H | CC(=O)OCc1[c]ccc(ON=O)c1 + hydrogen atom ([H]) | 4.929 |
| C-H | CC(=O)OCc1c[c]cc(ON=O)c1 + hydrogen atom ([H]) | 4.901 |
| C-C | [CH2]OC(C)=O + O=NOc1c[c]ccc1 | 4.419 |
| C-O | acetyl radical (C[C]=O) + [O]Cc1cccc(ON=O)c1 | 4.333 |
| C-H | [CH2]C(=O)OCc1cccc(ON=O)c1 + hydrogen atom ([H]) | 4.277 |
| C-C | methyl radical ([CH3]) + O=[C]OCc1cccc(ON=O)c1 | 4.095 |
| C-H | CC(=O)O[CH]c1cccc(ON=O)c1 + hydrogen atom ([H]) | 3.731 |
| C-O | CC([O])=O + [CH2]c1cccc(ON=O)c1 | 3.294 |
| C-O | CC(=O)OCc1c[c]ccc1 + [O]N=O | 3.163 |
| N-O | CC(=O)OCc1cccc([O])c1 + [N]=O | 0.862 |

### CC(=O)OCc1cccc(OS(=O)(=O)O)c1

| bond | radicals formed | bond dissociation enthalpy (eV) |
| --- | --- | --- |
| C-H | CC(=O)OCc1cc[c]c(OS(=O)(=O)O)c1 + hydrogen atom ([H]) | 4.970 |
| C-H | CC(=O)OCc1c[c]cc(OS(=O)(=O)O)c1 + hydrogen atom ([H]) | 4.827 |
| C-H | CC(=O)OCc1[c]ccc(OS(=O)(=O)O)c1 + hydrogen atom ([H]) | 4.817 |
| O-H | CC(=O)OCc1cccc(OS([O])(=O)=O)c1 + hydrogen atom ([H]) | 4.759 |
| C-H | CC(=O)OCc1[c]c(OS(=O)(=O)O)ccc1 + hydrogen atom ([H]) | 4.702 |
| C-C | [CH2]OC(C)=O + O=S(=O)(O)Oc1c[c]ccc1 | 4.462 |
| C-O | CC(=O)OCc1c[c]ccc1 + [O]S(=O)(=O)O | 4.437 |
| C-O | acetyl radical (C[C]=O) + [O]Cc1cccc(OS(=O)(=O)O)c1 | 4.366 |
| C-H | [CH2]C(=O)OCc1cccc(OS(=O)(=O)O)c1 + hydrogen atom ([H]) | 4.155 |
| C-C | methyl radical ([CH3]) + O=[C]OCc1cccc(OS(=O)(=O)O)c1 | 4.045 |
| O-S | CC(=O)OCc1cccc(O[S](=O)=O)c1 + hydroxyl radical ([OH]) | 4.020 |
| C-H | CC(=O)O[CH]c1cccc(OS(=O)(=O)O)c1 + hydrogen atom ([H]) | 3.753 |
| C-O | CC([O])=O + [CH2]c1cccc(OS(=O)(=O)O)c1 | 3.322 |
| O-S | CC(=O)OCc1cccc([O])c1 + O=[S](=O)O | 2.685 |

### CC(=O)OCc1cccc(P(=O)(O)O)c1

| bond | radicals formed | bond dissociation enthalpy (eV) |
| --- | --- | --- |
| O-P | CC(=O)OCc1cccc([P](=O)O)c1 + hydroxyl radical ([OH]) | 5.208 |
| O-H | CC(=O)OCc1cccc(P([O])(=O)O)c1 + hydrogen atom ([H]) | 4.965 |
| C-H | CC(=O)OCc1[c]ccc(P(=O)(O)O)c1 + hydrogen atom ([H]) | 4.941 |
| C-H | CC(=O)OCc1[c]c(P(=O)(O)O)ccc1 + hydrogen atom ([H]) | 4.919 |
| C-H | CC(=O)OCc1cc[c]c(P(=O)(O)O)c1 + hydrogen atom ([H]) | 4.918 |
| C-H | CC(=O)OCc1c[c]cc(P(=O)(O)O)c1 + hydrogen atom ([H]) | 4.902 |
| C-P | CC(=O)OCc1c[c]ccc1 + O=[P](O)O | 4.464 |
| C-C | [CH2]OC(C)=O + O=P(O)(O)c1c[c]ccc1 | 4.432 |
| C-O | acetyl radical (C[C]=O) + [O]Cc1cccc(P(=O)(O)O)c1 | 4.326 |
| C-H | [CH2]C(=O)OCc1cccc(P(=O)(O)O)c1 + hydrogen atom ([H]) | 4.280 |
| C-C | methyl radical ([CH3]) + O=[C]OCc1cccc(P(=O)(O)O)c1 | 4.100 |
| C-H | CC(=O)O[CH]c1cccc(P(=O)(O)O)c1 + hydrogen atom ([H]) | 3.741 |
| C-O | CC([O])=O + [CH2]c1cccc(P(=O)(O)O)c1 | 3.315 |